Heats of reaction, calculated (isolated molecules, 298.15 K, ±0.5 to 1 kcal/mol)

| reaction | type | heat of reaction (kcal/mol) | Gibbs energy of reaction (kcal/mol) |
| --- | --- | --- | --- |
| C=Cc1cc(C(C)C)nc(SC)n1 + O[N+](=O)[O-] (nitric acid) -> C=Cc1nc(SC)nc(C(C)C)c1[N+](=O)[O-] + O (water) | nitration of the aromatic ring with nitric acid | -23.5 | -22.1 |
| C=Cc1cc(C(C)C)nc(SC)n1 + [H][H] (hydrogen) -> CCc1cc(C(C)C)nc(SC)n1 | hydrogenation of the C=C bond | -28.6 | -20.2 |
| C=Cc1cc(C(C)C)nc(SC)n1 + Br (hydrogen bromide) -> CSc1nc(CCBr)cc(C(C)C)n1 | addition of hydrogen bromide to the C=C bond | -15.6 | -4.5 |
| C=Cc1cc(C(C)C)nc(SC)n1 + O (water) -> CSc1nc(CCO)cc(C(C)C)n1 | addition of water to the C=C bond | -9.1 | 2.5 |
| C=Cc1cc(C(C)C)nc(SC)n1 + ClCl (chlorine) -> C=Cc1cc(C(C)CCl)nc(SC)n1 + Cl (hydrogen chloride) | chlorination of a saturated carbon | -28.4 | -27.9 |
| C=Cc1cc(C(C)C)nc(SC)n1 + Br (hydrogen bromide) -> CSc1nc(C(C)C)cc(C(C)Br)n1 | addition of hydrogen bromide to the C=C bond | -15.7 | -4.8 |
| C=Cc1cc(C(C)C)nc(SC)n1 + C (methane) -> C=Cc1cc(CC)nc(SC)n1 + CC (ethane) | exchange of groups with methane | 4.4 | 3.1 |
| C=Cc1cc(C(C)C)nc(SC)n1 + ClCl (chlorine) -> C=Cc1nc(SC)nc(C(C)C)c1Cl + Cl (hydrogen chloride) | chlorination of the aromatic ring | -26.8 | -26.1 |
| CC(=O)NC1CCC(=O)C(F)C1 + NO (hydroxylamine) -> CC(=O)NC1CCC(=NO)C(F)C1 + O (water) | oxime formation | -12.4 | -11.1 |
| CC(=O)NC1CCC(=O)C(F)C1 + CO (methanol) -> COC1(O)CCC(NC(C)=O)CC1F | addition of methanol to the carbonyl group | -13.0 | 0.0 |
| CC(=O)NC1CCC(=O)C(F)C1 + ClCl (chlorine) -> CC(=O)NC1CC(F)C(=O)C(Cl)C1 + Cl (hydrogen chloride) | chlorination of a saturated carbon | -26.5 | -25.9 |
| CC(=O)NC1CCC(=O)C(F)C1 + O (water) -> CC(=O)NC1CCC(O)(O)C(F)C1 | hydration of the carbonyl group | -9.7 | 1.8 |
| CC(=O)NC1CCC(=O)C(F)C1 + O (water) -> CC(=O)O (acetic acid) + NC1CCC(=O)C(F)C1 | hydrolysis of the C(=O)-N bond | 5.8 | 4.5 |
| CC(=O)NC1CCC(=O)C(F)C1 + C#N (hydrogen cyanide) -> CC(=O)NC1CCC(O)(C#N)C(F)C1 | addition of hydrogen cyanide to the carbonyl group | -13.4 | -2.1 |
| CC(=O)NC1CCC(=O)C(F)C1 + C (methane) -> CC (ethane) + O=CNC1CCC(=O)C(F)C1 | exchange of groups with methane | 9.0 | 8.9 |
| CC(=O)NC1CCC(=O)C(F)C1 + CN (methylamine) -> CN=C1CCC(NC(C)=O)CC1F + O (water) | imine formation with methylamine | -2.0 | -1.4 |
| O=COCCCCl + OO (hydrogen peroxide) -> O=C(O)OCCCCl + O (water) | oxidation of the C(=O)-H group with hydrogen peroxide | -81.4 | -80.2 |
| O=COCCCCl + C (methane) -> CCCOC=O + CCl (chloromethane) | exchange of groups with methane | 4.4 | 2.8 |
| O=COCCCCl -> C=CCOC=O + Cl (hydrogen chloride) | loss of hydrogen chloride | 16.2 | 5.4 |
| O=COCCCCl + ClCl (chlorine) -> O=COC(Cl)CCCl + Cl (hydrogen chloride) | chlorination of a saturated carbon | -29.6 | -29.0 |
| O=COCCCCl + O (water) -> O=COCCCO + Cl (hydrogen chloride) | exchange of chlorine for hydroxyl | 3.8 | 5.3 |
| O=COCCCCl + O (water) -> O=CO (formic acid) + OCCCCl | hydrolysis of the C(=O)-O bond | 4.0 | 2.4 |
| O=COCCCCl + C (methane) -> CCCl (chloroethane) + CCOC=O | exchange of groups with methane | 2.3 | -0.2 |
| O=COCCCCl + ClCl (chlorine) -> O=COCCC(Cl)Cl + Cl (hydrogen chloride) | chlorination of a saturated carbon | -27.0 | -26.5 |
| NCC1CCN(C=O)C1 + C (methane) -> CC1CCN(C=O)C1 + CN (methylamine) | exchange of groups with methane | 4.7 | 2.8 |
| NCC1CCN(C=O)C1 + OO (hydrogen peroxide) -> NCC1CCN(C(=O)O)C1 + O (water) | oxidation of the C(=O)-H group with hydrogen peroxide | -83.3 | -81.7 |
| NCC1CCN(C=O)C1 + ClCl (chlorine) -> NCC1CN(C=O)CC1Cl + Cl (hydrogen chloride) | chlorination of a saturated carbon | -30.1 | -29.1 |
| NCC1CCN(C=O)C1 + ClCl (chlorine) -> NCC1CCN(C=O)C1Cl + Cl (hydrogen chloride) | chlorination of a saturated carbon | -33.1 | -32.3 |
| NCCC(=O)Nc1cccc(C(N)=O)c1 + ClCl (chlorine) -> NC(=O)c1cccc(NC(=O)CC(N)Cl)c1 + Cl (hydrogen chloride) | chlorination of a saturated carbon | -32.5 | -32.0 |
| NCCC(=O)Nc1cccc(C(N)=O)c1 + O (water) -> N (ammonia) + NCCC(=O)Nc1cccc(C(=O)O)c1 | hydrolysis of the C(=O)-N bond | 0.1 | 0.2 |
| NCCC(=O)Nc1cccc(C(N)=O)c1 + ClCl (chlorine) -> NCC(Cl)C(=O)Nc1cccc(C(N)=O)c1 + Cl (hydrogen chloride) | chlorination of a saturated carbon | -28.0 | -27.0 |
| NCCC(=O)Nc1cccc(C(N)=O)c1 + ClCl (chlorine) -> NCCC(=O)Nc1ccc(Cl)c(C(N)=O)c1 + Cl (hydrogen chloride) | chlorination of the aromatic ring | -27.1 | -26.3 |
| NCCC(=O)Nc1cccc(C(N)=O)c1 + O[N+](=O)[O-] (nitric acid) -> NCCC(=O)Nc1cc(C(N)=O)cc([N+](=O)[O-])c1 + O (water) | nitration of the aromatic ring with nitric acid | -30.0 | -28.6 |
| NCCC(=O)Nc1cccc(C(N)=O)c1 + ClCl (chlorine) -> NCCC(=O)Nc1cccc(C(N)=O)c1Cl + Cl (hydrogen chloride) | chlorination of the aromatic ring | -25.3 | -24.5 |
| NCCC(=O)Nc1cccc(C(N)=O)c1 + O (water) -> NC(=O)c1cccc(N)c1 + NCCC(=O)O | hydrolysis of the C(=O)-N bond | 3.8 | 1.6 |
| NCCC(=O)Nc1cccc(C(N)=O)c1 + C (methane) -> CCCN + NC(=O)c1cccc(NC=O)c1 | exchange of groups with methane | 12.4 | 9.4 |
| C=C(C)N1C(=O)CC(=O)NC1=O + ClCl (chlorine) -> C=C(C)N1C(=O)NC(=O)C(Cl)C1=O + Cl (hydrogen chloride) | chlorination of a saturated carbon | -20.8 | -19.9 |
| C=C(C)N1C(=O)CC(=O)NC1=O + C=CC=C (1,3-butadiene) -> CC1(N2C(=O)CC(=O)NC2=O)CC=CCC1 | Diels-Alder reaction with 1,3-butadiene | -35.5 | -19.0 |
| C=C(C)N1C(=O)CC(=O)NC1=O + Br (hydrogen bromide) -> CC(C)(Br)N1C(=O)CC(=O)NC1=O | addition of hydrogen bromide to the C=C bond | -9.2 | 2.7 |
| C=C(C)N1C(=O)CC(=O)NC1=O + O (water) -> CC(C)(O)N1C(=O)CC(=O)NC1=O | addition of water to the C=C bond | -14.6 | -1.8 |
| C=C(C)N1C(=O)CC(=O)NC1=O + BrBr (bromine) -> CC(Br)(CBr)N1C(=O)CC(=O)NC1=O | addition of bromine to the C=C bond | -20.5 | -7.5 |
| C=C(C)N1C(=O)CC(=O)NC1=O + Cl (hydrogen chloride) -> CC(CCl)N1C(=O)CC(=O)NC1=O | addition of hydrogen chloride to the C=C bond | -15.4 | -4.1 |
| C=C(C)N1C(=O)CC(=O)NC1=O + Cl (hydrogen chloride) -> CC(C)(Cl)N1C(=O)CC(=O)NC1=O | addition of hydrogen chloride to the C=C bond | -8.0 | 4.0 |
| C=C(C)N1C(=O)CC(=O)NC1=O + ClCl (chlorine) -> C=C(CCl)N1C(=O)CC(=O)NC1=O + Cl (hydrogen chloride) | chlorination of a saturated carbon | -26.4 | -25.4 |
| CCC1CC(Cc2ccccc2)CCC1S + O[N+](=O)[O-] (nitric acid) -> CCC1CC(Cc2cccc([N+](=O)[O-])c2)CCC1S + O (water) | nitration of the aromatic ring with nitric acid | -30.4 | -28.3 |
| CCC1CC(Cc2ccccc2)CCC1S + C (methane) -> CCC1CC(C)CCC1S + Cc1ccccc1 (toluene) | exchange of groups with methane | 3.8 | 0.5 |
| CCC1CC(Cc2ccccc2)CCC1S + ClCl (chlorine) -> CCC1CC(Cc2ccccc2Cl)CCC1S + Cl (hydrogen chloride) | chlorination of the aromatic ring | -29.9 | -28.4 |
| CCC1CC(Cc2ccccc2)CCC1S + ClCl (chlorine) -> CCC1CC(Cc2ccccc2)CCC1(S)Cl + Cl (hydrogen chloride) | chlorination of a saturated carbon | -30.3 | -29.1 |
| CCC1CC(Cc2ccccc2)CCC1S + ClCl (chlorine) -> CCC1CC(C(Cl)c2ccccc2)CCC1S + Cl (hydrogen chloride) | chlorination of a saturated carbon | -29.3 | -28.3 |
| CCC1CC(Cc2ccccc2)CCC1S + ClCl (chlorine) -> CCC1CC(Cc2cccc(Cl)c2)CCC1S + Cl (hydrogen chloride) | chlorination of the aromatic ring | -29.7 | -28.8 |
| CCC1CC(Cc2ccccc2)CCC1S + O[N+](=O)[O-] (nitric acid) -> CCC1CC(Cc2ccc([N+](=O)[O-])cc2)CCC1S + O (water) | nitration of the aromatic ring with nitric acid | -30.8 | -28.7 |
| C=CCC#CCOC(C)=O + Cl (hydrogen chloride) -> CC(=O)OCC#CCCCCl | addition of hydrogen chloride to the C=C bond | -17.1 | -5.4 |
| C=CCC#CCOC(C)=O + [H][H] (hydrogen) -> CCCC#CCOC(C)=O | hydrogenation of the C=C bond | -30.8 | -22.2 |
| C=CCC#CCOC(C)=O + O (water) -> CC(=O)OCC#CCCCO | addition of water to the C=C bond | -10.1 | 1.4 |
| C=CCC#CCOC(C)=O + Cl (hydrogen chloride) -> CC(=O)OCC#CCC(C)Cl | addition of hydrogen chloride to the C=C bond | -18.7 | -7.4 |
| C=CCC#CCOC(C)=O + Br (hydrogen bromide) -> CC(=O)OCC#CCC(C)Br | addition of hydrogen bromide to the C=C bond | -20.4 | -9.0 |
| C=CCC#CCOC(C)=O + O (water) -> C=CCC#CCO + CC(=O)O (acetic acid) | hydrolysis of the C(=O)-O bond | 3.2 | 1.5 |
| C=CCC#CCOC(C)=O + ClCl (chlorine) -> C=CC(Cl)C#CCOC(C)=O + Cl (hydrogen chloride) | chlorination of a saturated carbon | -26.6 | -25.5 |
| C=CCC#CCOC(C)=O + BrBr (bromine) -> CC(=O)OCC#CCC(Br)CBr | addition of bromine to the C=C bond | -31.2 | -18.3 |